## Reaction energies, calculated (isolated molecules, 298.15 K, ±4 kJ/mol)

reaction: type, reaction enthalpy (kJ/mol)
CC(=O)c1cc(C(N)=O)cs1 + CN → CN=C(C)c1cc(C(N)=O)cs1 + O: imine formation with methylamine, -4.0
CC(=O)c1cc(C(N)=O)cs1 + O → CC(O)(O)c1cc(C(N)=O)cs1: hydration of the carbonyl group, -6.9
CC(=O)c1cc(C(O)C(F)(F)F)c(NO)cn1 + NO → CC(=NO)c1cc(C(O)C(F)(F)F)c(NO)cn1 + O: oxime formation, -42.9
CC(=O)c1cc(C(O)C(F)(F)F)c(NO)cn1 + O[N+](=O)[O-] → CC(=O)c1ncc(NO)c(C(O)C(F)(F)F)c1[N+](=O)[O-] + O: nitration of the aromatic ring with nitric acid, -75.6
CC(=O)c1cc(C(O)c2cc3c(o2)CCOC3)ccc1C(F)F + ClCl → CC(=O)c1cc(C(O)c2cc3c(o2)CC(Cl)OC3)ccc1C(F)F + Cl: chlorination of a saturated carbon, -136.1
CC(=O)c1cc(C(O)c2cc3c(o2)CCOC3)ccc1C(F)F + CO → COC(C)(O)c1cc(C(O)c2cc3c(o2)CCOC3)ccc1C(F)F: addition of methanol to the carbonyl group, -26.5
CC(=O)c1cc(C([N+](=O)[O-])C(F)(F)F)c(C(F)(F)S)cc1Cl + NO → CC(=NO)c1cc(C([N+](=O)[O-])C(F)(F)F)c(C(F)(F)S)cc1Cl + O: oxime formation, -56.2
CC(=O)c1cc(C([N+](=O)[O-])C(F)(F)F)c(C(F)(F)S)cc1Cl + O → CC(O)(O)c1cc(C([N+](=O)[O-])C(F)(F)F)c(C(F)(F)S)cc1Cl: hydration of the carbonyl group, -21.7
CC(=O)c1cc(C=O)cc(N(N)C=NO)n1 + C#N → CC(=O)c1cc(C(O)C#N)cc(N(N)C=NO)n1: addition of hydrogen cyanide to the carbonyl group, -42.4
CC(=O)c1cc(C=O)cc(N(N)C=NO)n1 + O → CC(O)(O)c1cc(C=O)cc(N(N)C=NO)n1: hydration of the carbonyl group, -14.4
CC(=O)c1cc(NS(=O)(=O)C2CCNC2)cc2ccncc12 + ClCl → CC(=O)c1c(Cl)c(NS(=O)(=O)C2CCNC2)cc2ccncc12 + Cl: chlorination of the aromatic ring, -108.2
CC(=O)c1cc(NS(=O)(=O)C2CCNC2)cc2ccncc12 + O[N+](=O)[O-] → CC(=O)c1cc(NS(=O)(=O)C2CCNC2)cc2cc([N+](=O)[O-])ncc12 + O: nitration of the aromatic ring with nitric acid, -117.8
CC(=O)c1cc(O)c2ccncc2c1C(N)=O + ClCl → NC(=O)c1c(C(=O)CCl)cc(O)c2ccncc12 + Cl: chlorination of a saturated carbon, -103.4
CC(=O)c1cc(O)c2ccncc2c1C(N)=O + O → CC(O)(O)c1cc(O)c2ccncc2c1C(N)=O: hydration of the carbonyl group, -28.4
CC(=O)c1cc(OC(N)=O)ccc1B(O)OC(F)F + ClCl → CC(=O)c1cc(OC(N)=O)ccc1B(O)OC(F)(F)Cl + Cl: chlorination of a saturated carbon, -113.8
CC(=O)c1cc(Sc2ccnnn2)c(N)c(CC#N)n1 + CN → CN=C(C)c1cc(Sc2ccnnn2)c(N)c(CC#N)n1 + O: imine formation with methylamine, 2.2
CC(=O)c1cc(Sc2ccnnn2)c(N)c(CC#N)n1 + CO → COC(C)(O)c1cc(Sc2ccnnn2)c(N)c(CC#N)n1: addition of methanol to the carbonyl group, -27.1
CC(=O)c1cc(Sc2nc(N)cc(C)c2F)cc(C)c1SC#N + ClCl → Cc1cc(N)nc(Sc2cc(C)c(SC#N)c(C(=O)CCl)c2)c1F + Cl: chlorination of a saturated carbon, -105.0
CC(=O)c1cc(Sc2nc(N)cc(C)c2F)cc(C)c1SC#N + CN → CN=C(C)c1cc(Sc2nc(N)cc(C)c2F)cc(C)c1SC#N + O: imine formation with methylamine, -15.3
CC(=O)c1ccc(B(O)O)c(C(=O)O)c1 + ClCl → O=C(CCl)c1ccc(B(O)O)c(C(=O)O)c1 + Cl: chlorination of a saturated carbon, -100.0
CC(=O)c1ccc(B(O)O)c(C(=O)O)c1 + C → CC=O + Cc1ccc(B(O)O)c(C(=O)O)c1: exchange of groups with methane, 49.6
CC(=O)c1ccc(C#N)c(C(=O)Oc2ccncc2)c1C(C)=O + O[N+](=O)[O-] → CC(=O)c1ccc(C#N)c(C(=O)Oc2ccnc([N+](=O)[O-])c2)c1C(C)=O + O: nitration of the aromatic ring with nitric acid, -115.2